Calculated conformers (isolated molecules, atoms numbered as in the SMILES, hydrogens last, machine-learned potential, ±0.4 kJ/mol)

CS[C@@H]1CC[C@@H](SC)CC1:

conformer: shape | ΔE (kJ/mol)
- 1: C1-S2-C3-C4 -67°; C5-C6-S7-C8 -171°; S2 on C3 equatorial; S7 on C6 equatorial | 0.00
- 2: C1-S2-C3-C4 -169°; C5-C6-S7-C8 -169°; S2 on C3 equatorial; S7 on C6 equatorial | 0.26
- 3: C1-S2-C3-C4 -168°; C5-C6-S7-C8 62°; S2 on C3 equatorial; S7 on C6 equatorial | 2.69
- 4: C1-S2-C3-C4 64°; C5-C6-S7-C8 64°; S2 on C3 equatorial; S7 on C6 equatorial | 5.01
- 5: C1-S2-C3-C4 179°; C5-C6-S7-C8 -71° | 22.10

CS[C@@H]1CC[C@H]([N+](=O)[O-])CC1:

- 1: C1-S2-C3-C4 -165°; C5-C6-N7-O8 -61°; S2 on C3 axial; N7 on C6 equatorial | 0.00
- 2: C1-S2-C3-C4 63°; C5-C6-N7-O8 -63°; S2 on C3 equatorial; N7 on C6 axial | 5.18
- 3: C1-S2-C3-C4 -168°; C5-C6-N7-O8 -67°; S2 on C3 equatorial; N7 on C6 axial | 5.83
- 4: C1-S2-C3-C4 37°; C5-C6-N7-O8 -61°; S2 on C3 axial; N7 on C6 equatorial | 15.90
- 5: C1-S2-C3-C4 -72°; C5-C6-N7-O8 -93° | 18.35